Calculated deprotonation enthalpies (gas phase, 298.15 K, ±0.5 kcal/mol)

**NCc1oc(C(F)(F)F)cc1Cc1ccccc1**

| ion formed | atom | deprotonation enthalpy (kcal/mol) |
| --- | --- | --- |
| [NH-]Cc1oc(C(F)(F)F)cc1Cc1ccccc1 | N | 377.7 |

**CC(C)(C)C=CC(C=O)[N+](=O)[O-]**

| ion formed | atom | deprotonation enthalpy (kcal/mol) |
| --- | --- | --- |
| CC(C)(C)C=C[C-](C=O)[N+](=O)[O-] | C | 321.1 |

**C=CCC(C)(C)S**

| ion formed | atom | deprotonation enthalpy (kcal/mol) |
| --- | --- | --- |
| C=CCC(C)(C)[S-] | S | 349.9 |

**CCCNS(=O)(=O)c1cccc(N)c1**

| ion formed | atom | deprotonation enthalpy (kcal/mol) |
| --- | --- | --- |
| CCC[N-]S(=O)(=O)c1cccc(N)c1 | N | 344.5 |
| CCCNS(=O)(=O)c1cccc([NH-])c1 | N | 354.1 |

**COCC(=O)OCC(C)=O**

| ion formed | atom | deprotonation enthalpy (kcal/mol) |
| --- | --- | --- |
| COCC(=O)O[CH-]C(C)=O | C | 357.8 |
| [CH2-]C(=O)COC(=O)COC | C | 358.9 |
| CO[CH-]C(=O)OCC(C)=O | C | 361.2 |

**O=C(O)c1cccc(CCCO)c1**

| ion formed | atom | deprotonation enthalpy (kcal/mol) |
| --- | --- | --- |
| O=C([O-])c1cccc(CCCO)c1 | O | 338.1 |
| O=C(O)c1cccc(CCC[O-])c1 | O | 366.0 |

**Nc1cscc1C(F)(F)F**

| ion formed | atom | deprotonation enthalpy (kcal/mol) |
| --- | --- | --- |
| [NH-]c1cscc1C(F)(F)F | N | 361.6 |

**C=C(C)C(=O)C=CC(O)C(=C)C**

| ion formed | atom | deprotonation enthalpy (kcal/mol) |
| --- | --- | --- |
| C=C(C)C(=O)C=CC([O-])C(=C)C | O | 359.7 |

**C=CN1CCC(OC(C)=O)CC1=O**

| ion formed | atom | deprotonation enthalpy (kcal/mol) |
| --- | --- | --- |
| C=CN1CCC(OC(C)=O)[CH-]C1=O | C | 355.8 |
| C=CN1CCC(OC([CH2-])=O)CC1=O | C | 363.1 |

**COC(=O)c1c[nH]c(=O)nc1N**

| ion formed | atom | deprotonation enthalpy (kcal/mol) |
| --- | --- | --- |
| COC(=O)c1c[n-]c(=O)nc1N | N | 335.3 |
| COC(=O)c1c[nH]c(=O)nc1[NH-] | N | 350.2 |